Calculated conformers of NC[C@H]1C=C1C=O (isolated molecules, atoms numbered as in the SMILES, hydrogens last, ±0.1 kcal/mol)

conformer	shape	ΔE (kcal/mol)
1	H8-N1-C2-C3 60°; N1-C2-C3-C4 -147°; C4-C5-C6-O7 162°	0.00
2	H8-N1-C2-C3 -70°; N1-C2-C3-C4 -33°; C4-C5-C6-O7 152°	0.29
3	H8-N1-C2-C3 -68°; N1-C2-C3-C4 89°; C4-C5-C6-O7 179°	0.85
4	H8-N1-C2-C3 66°; N1-C2-C3-C4 -148°; C4-C5-C6-O7 11°	2.23
5	H8-N1-C2-C3 174°; N1-C2-C3-C4 89°; C4-C5-C6-O7 8°	2.23